## Weakest bonds (calculated, isolated molecules, 298.15 K, ±2 kJ/mol)

| molecule | weakest bond | bond dissociation enthalpy (kJ/mol) |
| --- | --- | --- |
| COOCc1ccc(C#N)cc1 | O-O | 162.8 |